Bond dissociation enthalpies of OCCC=CF (calculated, isolated molecules, 298.15 K, from a machine-learned potential, ±0.4 kcal/mol)

| bond | radicals formed | bond dissociation enthalpy (kcal/mol) |
| --- | --- | --- |
| C-F | [CH]=CCCO + fluorine atom ([F]) | 123.8 |
| C-H | OCCC=[C]F + hydrogen atom ([H]) | 113.0 |
| C-H | OCC[C]=CF + hydrogen atom ([H]) | 111.3 |
| O-H | [O]CCC=CF + hydrogen atom ([H]) | 106.1 |
| C-C | [CH2]CO + [CH]=CF | 105.2 |
| C-O | hydroxyl radical ([OH]) + [CH2]CC=CF | 95.1 |
| C-H | O[CH]CC=CF + hydrogen atom ([H]) | 95.0 |
| C-H | OC[CH]C=CF + hydrogen atom ([H]) | 87.8 |
| C-C | [CH2]O + [CH2]C=CF | 72.5 |